Vibrations (computed, isolated molecules, harmonic)

**C#C[C@@]1(CCO)c2nnsc2S[C@@H]1S[C@@H](F)CC(=O)c1cnno1, C13H11FN4O3S3**

Frequencies (harmonic, cm-1): 14, 21, 29, 40, 55, 63, 75, 81, 92, 100, 112, 135, 147, 176, 184, 187, 212, 221, 259, 274, 308, 335, 341, 376, 416, 425, 436, 457, 480, 497, 512, 537, 539, 576, 592, 615, 651, 655, 663, 669, 679, 686, 696, 716, 719, 783, 790, 855, 855, 877, 885, 908, 971, 974, 978, 1013, 1034, 1042, 1078, 1109, 1114, 1117, 1120, 1136, 1151, 1205, 1218, 1231, 1245, 1258, 1268, 1274, 1299, 1353, 1364, 1366, 1395, 1408, 1410, 1427, 1443, 1460, 1467, 1480, 1515, 1607, 1763, 2168, 3025, 3046, 3052, 3098, 3101, 3107, 3113, 3120, 3308, 3458, 3710
Zero-point energy: 148.1 kcal/mol
Entropy at 298.15 K (vibrations below 60 cm^-1 counted as 60): 681.1 J/(mol K)
Rotational constants (GHz): 0.392, 0.084, 0.080

**C#C[C@@]1(CCO)c2nnsc2S[C@H]1S[C@@H](F)CC(=O)c1cnno1, C13H11FN4O3S3**

Frequencies (harmonic, cm-1): 13, 29, 32, 47, 64, 69, 81, 106, 107, 116, 123, 146, 152, 182, 192, 195, 209, 239, 251, 285, 297, 333, 355, 384, 389, 404, 432, 461, 484, 487, 492, 517, 533, 552, 574, 602, 649, 653, 660, 664, 670, 683, 694, 716, 734, 778, 799, 829, 862, 868, 898, 905, 940, 974, 993, 995, 1030, 1067, 1068, 1083, 1097, 1113, 1121, 1128, 1158, 1203, 1215, 1219, 1273, 1280, 1296, 1306, 1318, 1351, 1356, 1369, 1377, 1390, 1396, 1421, 1422, 1469, 1471, 1481, 1512, 1607, 1752, 2171, 3047, 3060, 3082, 3088, 3104, 3120, 3143, 3167, 3308, 3461, 3792
Zero-point energy: 148.4 kcal/mol
Entropy at 298.15 K (vibrations below 60 cm^-1 counted as 60): 671.0 J/(mol K)
Rotational constants (GHz): 0.472, 0.099, 0.096

**C#C[C@@]1(CCO)c2nnsc2S[C@H]1S[C@H](F)CC(=O)c1cnno1, C13H11FN4O3S3**

Frequencies (harmonic, cm-1): 13, 13, 24, 34, 42, 48, 69, 77, 87, 98, 106, 118, 149, 169, 186, 189, 205, 228, 240, 252, 289, 304, 328, 344, 356, 379, 415, 434, 456, 486, 509, 510, 535, 536, 559, 577, 655, 657, 665, 678, 680, 687, 705, 715, 722, 782, 808, 855, 870, 877, 887, 914, 948, 974, 979, 1004, 1037, 1062, 1078, 1103, 1110, 1117, 1122, 1130, 1167, 1216, 1234, 1240, 1247, 1263, 1274, 1278, 1301, 1331, 1353, 1361, 1374, 1394, 1404, 1426, 1444, 1462, 1469, 1480, 1534, 1606, 1764, 2170, 3027, 3052, 3053, 3078, 3095, 3108, 3111, 3127, 3309, 3461, 3856
Zero-point energy: 147.6 kcal/mol
Entropy at 298.15 K (vibrations below 60 cm^-1 counted as 60): 691.0 J/(mol K)
Rotational constants (GHz): 0.480, 0.080, 0.079